Computed reaction enthalpies from bond strengths (gas phase, 298.15 K, bond dissociation enthalpies in kJ/mol, ±3 kJ/mol)

CC(=O)ON=Cc1ccc(C#N)cc1 + F → CC(=O)F + N#Cc1ccc(C=NO)cc1: ΔH 12.4 kJ/mol
  broken: C-O in CC(=O)ON=Cc1ccc(C#N)cc1 300.5, F-H in F 570.3
  formed: C-F in CC(=O)F 509.2, O-H in N#Cc1ccc(C=NO)cc1 349.2

CC(=O)ON=Cc1ccc(F)cc1 + ClCl → Cl + O=C(CCl)ON=Cc1ccc(F)cc1: ΔH -94.1 kJ/mol
  broken: H-C in CC(=O)ON=Cc1ccc(F)cc1 412.1, Cl-Cl in ClCl 242.0
  formed: H-Cl in Cl 431.1, C-Cl in O=C(CCl)ON=Cc1ccc(F)cc1 317.1

CC(=O)ON=Cc1ccc(N)cc1 + ClCl → CC(=O)ON=CCl + Nc1ccc(Cl)cc1: ΔH -59.3 kJ/mol
  broken: C-C in CC(=O)ON=Cc1ccc(N)cc1 479.3, Cl-Cl in ClCl 242.0
  formed: C-Cl in CC(=O)ON=CCl 372.1, C-Cl in Nc1ccc(Cl)cc1 408.5

CC(=O)ON=Cc1cccs1 + Cl → CC(=O)Cl + ON=Cc1cccs1: ΔH 32.8 kJ/mol
  broken: C-O in CC(=O)ON=Cc1cccs1 303.9, Cl-H in Cl 431.1
  formed: C-Cl in CC(=O)Cl 352.4, O-H in ON=Cc1cccs1 349.8